Vibrations of CO[C@@]1(OCBr)CC[C@](SC)([N+](=O)[O-])[C@@](O)(C(F)(F)F)[C@@H]1C, C11H17BrF3NO5S (computed, isolated molecules, harmonic)

Frequencies (harmonic, cm-1): 23, 47, 56, 76, 78, 113, 121, 133, 143, 150, 157, 173, 184, 196, 207, 229, 249, 268, 273, 286, 298, 308, 314, 324, 338, 349, 355, 371, 386, 416, 428, 460, 472, 524, 549, 550, 587, 594, 632, 668, 696, 718, 730, 740, 757, 784, 819, 874, 883, 928, 969, 978, 982, 990, 1003, 1036, 1038, 1048, 1075, 1099, 1118, 1141, 1157, 1179, 1189, 1198, 1208, 1220, 1231, 1244, 1259, 1275, 1300, 1312, 1334, 1346, 1355, 1361, 1375, 1389, 1396, 1417, 1433, 1475, 1476, 1481, 1491, 1496, 1503, 1510, 1521, 1522, 1527, 1614, 3034, 3054, 3066, 3070, 3077, 3093, 3106, 3111, 3123, 3131, 3143, 3150, 3153, 3158, 3164, 3197, 3662
Zero-point energy: 776.2 kJ/mol
Entropy at 298.15 K (vibrations below 60 cm^-1 counted as 60): 655.0 J/(mol K)
Rotational constants (GHz): 0.370, 0.134, 0.127